Conformers of CNC(=O)OCS, calculated (isolated molecules, atoms numbered as in the SMILES, hydrogens last, ±0.4 kJ/mol)

| conformer | shape | relative energy (kJ/mol) |
| --- | --- | --- |
| 1 | C1-N2-C3-O4 -6°; N2-C3-O5-C6 -178°; C3-O5-C6-S7 77°; O5-C6-S7-H14 -78° | 0.0 |
| 2 | C1-N2-C3-O4 177°; N2-C3-O5-C6 -177°; C3-O5-C6-S7 77°; O5-C6-S7-H14 -77° | 5.3 |
| 3 | C1-N2-C3-O4 -173°; N2-C3-O5-C6 -179°; C3-O5-C6-S7 78°; O5-C6-S7-H14 -77° | 5.3 |
| 4 | C1-N2-C3-O4 -8°; N2-C3-O5-C6 178°; C3-O5-C6-S7 176°; O5-C6-S7-H14 74° | 10.9 |
| 5 | C1-N2-C3-O4 8°; N2-C3-O5-C6 -179°; C3-O5-C6-S7 -178°; O5-C6-S7-H14 -179° | 21.9 |